Bond dissociation enthalpies (computed, gas phase, 298.15 K, ±2 kJ/mol):

CCCC(C)CC(C)=O:

bond: radicals formed, bond dissociation enthalpy (kJ/mol)
C-C: [CH3] + [CH2]CC(C)CC(C)=O, 370
C-C: [CH2]C + [CH2]C(C)CC(C)=O, 369
C-C: [CH2]CC + C[CH]CC(C)=O, 365
C-C: CCC[CH]CC(C)=O + [CH3], 369
C-C: C[CH]CCC + [CH2]C(C)=O, 344
C-C: [CH2]C(C)CCC + C[C]=O, 350
C-C: CCCC(C)C[C]=O + [CH3], 352
C-H: [CH2]CCC(C)CC(C)=O + [H], 423
C-H: C[CH]CC(C)CC(C)=O + [H], 410
C-H: CC[CH]C(C)CC(C)=O + [H], 414
C-H: CCC[C](C)CC(C)=O + [H], 404
C-H: [CH2]C(CCC)CC(C)=O + [H], 424
C-H: CCCC(C)[CH]C(C)=O + [H], 383
C-H: [CH2]C(=O)CC(C)CCC + [H], 406

CCCC(C)CC(C)C:

C-C: [CH3] + [CH2]CC(C)CC(C)C, 371
C-C: [CH2]C + [CH2]C(C)CC(C)C, 368
C-C: [CH2]CC + C[CH]CC(C)C, 361
C-C: CCC[CH]CC(C)C + [CH3], 366
C-C: C[CH]CCC + [CH2]C(C)C, 362
C-C: [CH2]C(C)CCC + C[CH]C, 363
C-C: C[CH]CC(C)CCC + [CH3], 367
C-H: [CH2]CCC(C)CC(C)C + [H], 424
C-H: C[CH]CC(C)CC(C)C + [H], 410
C-H: CC[CH]C(C)CC(C)C + [H], 413
C-H: CCC[C](C)CC(C)C + [H], 403
C-H: [CH2]C(CCC)CC(C)C + [H], 425
C-H: CCCC(C)[CH]C(C)C + [H], 413
C-H: CCCC(C)C[C](C)C + [H], 404
C-H: [CH2]C(C)CC(C)CCC + [H], 426

CCCC(C)CC(N)=O:

C-C: [CH3] + [CH2]CC(C)CC(N)=O, 371
C-C: [CH2]C + [CH2]C(C)CC(N)=O, 370
C-C: [CH2]CC + C[CH]CC(N)=O, 366
C-C: CCC[CH]CC(N)=O + [CH3], 371
C-C: C[CH]CCC + [CH2]C(N)=O, 355
C-C: [CH2]C(C)CCC + N[C]=O, 367
C-N: CCCC(C)C[C]=O + [NH2], 412
C-H: [CH2]CCC(C)CC(N)=O + [H], 425
C-H: C[CH]CC(C)CC(N)=O + [H], 410
C-H: CC[CH]C(C)CC(N)=O + [H], 415
C-H: CCC[C](C)CC(N)=O + [H], 407
C-H: [CH2]C(CCC)CC(N)=O + [H], 424
C-H: CCCC(C)[CH]C(N)=O + [H], 394
N-H: CCCC(C)CC([NH])=O + [H], 469

CCCC(C)CCC:

C-C: [CH3] + [CH2]CC(C)CCC, 371
C-C: [CH2]C + [CH2]C(C)CCC, 368
C-C: [CH2]CC + C[CH]CCC, 362
C-C: CCC[CH]CCC + [CH3], 365
C-H: [CH2]CCC(C)CCC + [H], 424
C-H: C[CH]CC(C)CCC + [H], 410
C-H: CC[CH]C(C)CCC + [H], 413
C-H: CCC[C](C)CCC + [H], 404
C-H: [CH2]C(CCC)CCC + [H], 424

CCCC(C)CCO:

C-C: [CH3] + [CH2]CC(C)CCO, 371
C-C: [CH2]C + [CH2]C(C)CCO, 367
C-C: [CH2]CC + C[CH]CCO, 361
C-C: CCC[CH]CCO + [CH3], 365
C-C: C[CH]CCC + [CH2]CO, 364
C-C: [CH2]C(C)CCC + [CH2]O, 359
C-O: [CH2]CC(C)CCC + [OH], 391
C-H: [CH2]CCC(C)CCO + [H], 426
C-H: C[CH]CC(C)CCO + [H], 410
C-H: CC[CH]C(C)CCO + [H], 411
C-H: CCC[C](C)CCO + [H], 401
C-H: [CH2]C(CCC)CCO + [H], 423
C-H: CCCC(C)[CH]CO + [H], 415
C-H: CCCC(C)C[CH]O + [H], 395
O-H: CCCC(C)CC[O] + [H], 438

CCCC(C)CCl:

C-C: [CH3] + [CH2]CC(C)CCl, 373
C-C: [CH2]C + [CH2]C(C)CCl, 371
C-C: [CH2]CC + C[CH]CCl, 362
C-C: CCC[CH]CCl + [CH3], 367
C-C: C[CH]CCC + [CH2]Cl, 366
C-Cl: [CH2]C(C)CCC + [Cl], 359
C-H: [CH2]CCC(C)CCl + [H], 425
C-H: C[CH]CC(C)CCl + [H], 412
C-H: CC[CH]C(C)CCl + [H], 414
C-H: CCC[C](C)CCl + [H], 398
C-H: [CH2]C(CCl)CCC + [H], 426
C-H: CCCC(C)[CH]Cl + [H], 409

CCCC(C)CN(C)C:

C-C: [CH3] + [CH2]CC(C)CN(C)C, 371
C-C: [CH2]C + [CH2]C(C)CN(C)C, 368
C-C: [CH2]CC + C[CH]CN(C)C, 364
C-C: CCC[CH]CN(C)C + [CH3], 367
C-C: C[CH]CCC + [CH2]N(C)C, 331
C-N: [CH2]C(C)CCC + C[N]C, 332
C-N: CCCC(C)C[N]C + [CH3], 325
C-H: [CH2]CCC(C)CN(C)C + [H], 424
C-H: C[CH]CC(C)CN(C)C + [H], 411
C-H: CC[CH]C(C)CN(C)C + [H], 414
C-H: CCC[C](C)CN(C)C + [H], 403
C-H: [CH2]C(CCC)CN(C)C + [H], 425
C-H: CCCC(C)[CH]N(C)C + [H], 387
C-H: [CH2]N(C)CC(C)CCC + [H], 386

CCCC(C)COC:

C-C: [CH3] + [CH2]CC(C)COC, 371
C-C: [CH2]C + [CH2]C(C)COC, 368
C-C: [CH2]CC + C[CH]COC, 369
C-C: CCC[CH]COC + [CH3], 372
C-C: C[CH]CCC + [CH2]OC, 355
C-O: [CH2]C(C)CCC + C[O], 360
C-O: CCCC(C)C[O] + [CH3], 349
C-H: [CH2]CCC(C)COC + [H], 424
C-H: C[CH]CC(C)COC + [H], 410
C-H: CC[CH]C(C)COC + [H], 414
C-H: CCC[C](C)COC + [H], 408
C-H: [CH2]C(CCC)COC + [H], 425
C-H: CCCC(C)[CH]OC + [H], 398
C-H: [CH2]OCC(C)CCC + [H], 402